**Geometry of O=C(N[C@@H]1NC[C@@H]2CCN(CCO)[C@@H]21)c1ccccc1, C15H21N3O2 (computed, gas phase, Å, at the energy minimum)**

Rotational constants (GHz): 0.541, 0.239, 0.203

41
C15H21N3O2
O 0.3927 -0.2413 2.9926
C 0.6553 0.1816 1.8707
N -0.0336 -0.2173 0.7806
C -1.2127 -1.0578 0.9138
N -0.9571 -2.3887 1.4171
C -0.2866 -3.1092 0.3380
C -1.1114 -2.7070 -0.8867
C -0.3518 -2.4083 -2.1821
C -1.1038 -1.2122 -2.7387
N -1.3656 -0.4101 -1.5450
C -2.3004 0.6745 -1.7802
C -2.2534 1.7375 -0.7065
O -0.9897 2.3816 -0.7883
C -1.7622 -1.3517 -0.4983
C 1.7792 1.1517 1.6516
C 2.5778 1.4525 2.7546
C 3.6403 2.3379 2.6326
C 3.9129 2.9334 1.4049
C 3.1169 2.6421 0.3029
C 2.0526 1.7547 0.4226
H 0.0976 0.2069 -0.1263
H -1.9286 -0.5657 1.5730
H -0.4304 -2.3465 2.2803
H -0.3043 -4.1801 0.5303
H 0.7568 -2.7989 0.2025
H -1.8930 -3.4433 -1.0661
H 0.6747 -2.1164 -1.9559
H -0.3269 -3.2506 -2.8704
H -2.0417 -1.5366 -3.2169
H -0.5360 -0.6307 -3.4645
H -2.0388 1.1466 -2.7283
H -3.3329 0.2996 -1.8643
H -2.3991 1.2913 0.2810
H -3.0638 2.4507 -0.8795
H -0.8752 2.9362 -0.0142
H -2.8531 -1.4411 -0.4370
H 2.3434 0.9787 3.6968
H 4.2540 2.5644 3.4929
H 4.7393 3.6233 1.3075
H 3.3206 3.1068 -0.6514
H 1.4381 1.5616 -0.4457